# Vibrations (calculated, gas phase, harmonic)

## C1C[C@@H]2CCNC[C@H]2C1, C8H15N

Harmonic vibrations (cm^-1): 79, 167, 202, 321, 329, 354, 434, 479, 498, 595, 625, 766, 799, 805, 882, 901, 915, 927, 962, 975, 1015, 1022, 1045, 1104, 1119, 1141, 1147, 1171, 1177, 1208, 1225, 1242, 1269, 1284, 1299, 1318, 1326, 1329, 1337, 1349, 1367, 1395, 1410, 1430, 1483, 1487, 1494, 1501, 1504, 1511, 1521, 2925, 2931, 2971, 3012, 3031, 3037, 3040, 3064, 3074, 3080, 3084, 3088, 3096, 3114, 3541
Zero-point energy: 6.096 eV
Entropy at 298.15 K (vibrations below 60 cm^-1 counted as 60): 363.5 J/(mol K)
Rotational constants (GHz): 3.073, 1.365, 1.017

## O=C(O)[C@@H]1CCN[C@@H]2CSCN[C@H]21, C8H14N2O2S

Harmonic vibrations (cm^-1): 39, 84, 103, 137, 168, 234, 282, 307, 324, 338, 351, 395, 424, 473, 511, 542, 580, 624, 660, 687, 762, 773, 787, 807, 872, 875, 897, 929, 971, 1006, 1038, 1063, 1080, 1124, 1138, 1151, 1152, 1163, 1177, 1193, 1204, 1250, 1266, 1274, 1300, 1313, 1315, 1336, 1359, 1370, 1378, 1391, 1419, 1433, 1471, 1477, 1488, 1494, 1504, 1511, 1818, 2921, 2943, 3036, 3043, 3051, 3054, 3061, 3090, 3099, 3108, 3130, 3498, 3521, 3759
Zero-point energy: 6.255 eV
Entropy at 298.15 K (vibrations below 60 cm^-1 counted as 60): 447.0 J/(mol K)
Rotational constants (GHz): 1.053, 0.548, 0.397

## O=C(O)[C@@H]1CCN[C@H]2CSCN[C@@H]21, C8H14N2O2S

Harmonic vibrations (cm^-1): 64, 101, 120, 168, 234, 259, 291, 326, 336, 358, 389, 421, 443, 479, 531, 555, 592, 639, 715, 772, 780, 789, 813, 854, 881, 901, 910, 965, 989, 1004, 1023, 1053, 1077, 1085, 1122, 1146, 1147, 1165, 1185, 1232, 1238, 1253, 1260, 1277, 1291, 1315, 1325, 1345, 1373, 1379, 1386, 1396, 1427, 1466, 1471, 1478, 1484, 1494, 1506, 1518, 1816, 2960, 2976, 2989, 2990, 3013, 3044, 3058, 3095, 3104, 3118, 3132, 3292, 3470, 3520
Zero-point energy: 6.272 eV
Entropy at 298.15 K (vibrations below 60 cm^-1 counted as 60): 433.2 J/(mol K)
Rotational constants (GHz): 1.165, 0.574, 0.460

## O=C(O)[C@@H]1CCN[C@H]2CSCN[C@H]21, C8H14N2O2S

Harmonic vibrations (cm^-1): 54, 94, 131, 161, 227, 248, 276, 313, 326, 372, 380, 428, 439, 491, 521, 575, 602, 647, 709, 727, 782, 787, 808, 846, 887, 891, 917, 952, 972, 990, 1009, 1031, 1051, 1115, 1136, 1143, 1154, 1166, 1183, 1210, 1232, 1251, 1275, 1285, 1298, 1317, 1321, 1337, 1365, 1386, 1387, 1402, 1420, 1471, 1481, 1487, 1495, 1500, 1506, 1520, 1820, 2965, 3016, 3034, 3055, 3055, 3060, 3069, 3092, 3109, 3128, 3132, 3246, 3521, 3532
Zero-point energy: 6.281 eV
Entropy at 298.15 K (vibrations below 60 cm^-1 counted as 60): 435.8 J/(mol K)
Rotational constants (GHz): 1.020, 0.618, 0.429

## CSc1ncc(C(=O)O)cn1, C6H6N2O2S

Harmonic vibrations (cm^-1): 57, 71, 109, 141, 172, 221, 248, 312, 379, 404, 474, 505, 527, 599, 649, 691, 747, 767, 800, 826, 984, 989, 994, 1012, 1045, 1129, 1195, 1228, 1246, 1271, 1362, 1385, 1412, 1452, 1468, 1481, 1578, 1637, 1802, 3064, 3161, 3170, 3194, 3198, 3777
Zero-point energy: 3.282 eV
Entropy at 298.15 K (vibrations below 60 cm^-1 counted as 60): 421.9 J/(mol K)
Rotational constants (GHz): 3.159, 0.481, 0.418

## C#Cc1ccc([C@@H](C)CP(C)C)c(OCBr)n1, C13H17BrNOP

Harmonic vibrations (cm^-1): 28, 33, 44, 50, 61, 94, 121, 144, 159, 174, 182, 200, 223, 244, 250, 276, 280, 286, 324, 341, 366, 433, 448, 466, 509, 553, 560, 618, 632, 638, 663, 668, 685, 695, 714, 726, 763, 785, 809, 836, 856, 892, 921, 928, 938, 967, 978, 990, 1028, 1058, 1085, 1110, 1136, 1174, 1217, 1246, 1263, 1269, 1290, 1316, 1324, 1328, 1339, 1343, 1381, 1411, 1430, 1455, 1467, 1469, 1478, 1482, 1483, 1489, 1503, 1520, 1615, 1642, 2172, 3020, 3023, 3026, 3037, 3049, 3076, 3110, 3112, 3115, 3117, 3126, 3127, 3132, 3205, 3221, 3221, 3463
Zero-point energy: 7.393 eV
Entropy at 298.15 K (vibrations below 60 cm^-1 counted as 60): 593.2 J/(mol K)
Rotational constants (GHz): 0.346, 0.277, 0.200